## Computed isomers (isolated molecules, 298.15 K)

### C14H19N4O2P (±4 kJ/mol)

isomer,enthalpy above the lowest of these (kJ/mol)
CCC[P@](C)N(N)c1[nH]cnc1OC(=O)c1ccccc1,139
C[P@](CNC(=O)Nc1nccc2ocnc12)C1CCCC1,0
CN[C@H](C)c1[nH]cnc1C(=O)Oc1ncccc1P(C)C,57

### C17H17N5O2 (±1.4 kJ/mol)

isomer,enthalpy above the lowest of these (kJ/mol)
C(/CO[C@H]1CCCCO1)=N/c1ncnc2cc3cncnc3cc12,0
C(/CO[C@H]1CCCCO1)=N\c1ncnc2cc3cncnc3cc12,1